Tautomers (computed, isolated molecules, 298.15 K, from a machine-learned potential, ±0.4 kcal/mol)

tautomer A: tautomer B, ΔH (A to B) (kcal/mol), ΔG (A to B) (kcal/mol), B at equilibrium (%)
- N#Cc1cnnc(=N)[nH]1: N#Cc1cnnc(N)n1, -22.1, -21.8, >99
- N#Cc1cn[nH]c(=N)n1: N#Cc1cnnc(N)n1, -11.9, -11.8, >99
- NC(O)=C1CCN=N1: NC(=O)C1CCN=N1, -15.3, -15.3, >99
- N=C(O)C1=NNCC1: NC(=O)C1CCN=N1, -6.9, -7.7, >99
- N=C(O)C1CCN=N1: NC(=O)C1CCN=N1, -13.2, -13.6, >99
- NC(=O)C1=NNCC1: NC(=O)C1CCN=N1, 4.7, 4.7, <1
- C#CN1CCCC=C1O: C#CN1CCCCC1=O, -19.0, -18.8, >99
- N#CC(O)=CCC=O: N#CC(=O)CCC=O, -5.7, -6.4, >99
- N#CC(O)=CC=CO: N#CC(=O)CCC=O, -9.7, -10.3, >99
- N#CC(=O)CC=CO: N#CC(=O)CCC=O, -10.0, -10.2, >99
- C=C(O)Nc1ccoc1: CC(=O)Nc1ccoc1, -25.5, -25.6, >99
- CC(O)=Nc1ccoc1: CC(=O)Nc1ccoc1, -11.5, -12.0, >99